Bond strengths, computed (isolated molecules, 298.15 K, from a machine-learned potential, ±0.02 eV):

CSc1cc(C(F)(F)F)on1

bond  radicals formed                                bond dissociation enthalpy (eV)
C-S   [CH3] (methyl radical) + FC(F)(F)c1cc([S])no1  3.204
C-S   C[S] + FC(F)(F)c1c[c]no1                       4.023
C-H   [CH2]Sc1cc(C(F)(F)F)on1 + [H] (hydrogen atom)  4.177
C-C   CSc1c[c]on1 + F[C](F)F                         4.826
C-F   CSc1cc([C](F)F)on1 + [F] (fluorine atom)       5.133
C-H   CSc1[c]c(C(F)(F)F)on1 + [H] (hydrogen atom)    5.329

CSc1cc(C(N)=O)no1

bond  radicals formed                              bond dissociation enthalpy (eV)
C-S   [CH3] (methyl radical) + NC(=O)c1cc([S])on1  2.904
C-S   C[S] + NC(=O)c1c[c]on1                       4.052
C-H   [CH2]Sc1cc(C(N)=O)no1 + [H] (hydrogen atom)  4.166
C-N   CSc1cc([C]=O)no1 + [NH2] (amino radical)     4.507
C-C   CSc1c[c]no1 + N[C]=O                         4.598
N-H   CSc1cc(C([NH])=O)no1 + [H] (hydrogen atom)   5.045
C-H   CSc1[c]c(C(N)=O)no1 + [H] (hydrogen atom)    5.340

CSc1cc(C)on1

bond  radicals formed                         bond dissociation enthalpy (eV)
C-S   [CH3] (methyl radical) + Cc1cc([S])no1  3.134
C-H   [CH2]c1cc(SC)no1 + [H] (hydrogen atom)  3.922
C-S   C[S] + Cc1c[c]no1                       3.971
C-H   [CH2]Sc1cc(C)on1 + [H] (hydrogen atom)  4.154
C-C   CSc1c[c]on1 + [CH3] (methyl radical)    4.874
C-H   CSc1[c]c(C)on1 + [H] (hydrogen atom)    5.275